## Geometry and vibrations, computed (isolated molecules, Å, at the energy minimum)

### C=C/C=C(/COC)C(=O)OC(F)(F)F, C8H9F3O3

Vibrational wavenumbers, cm⁻¹: 22, 45, 82, 93, 100, 115, 116, 130, 213, 220, 236, 251, 320, 361, 368, 385, 412, 447, 558, 622, 625, 661, 669, 736, 775, 882, 897, 944, 961, 989, 1025, 1026, 1054, 1106, 1168, 1181, 1189, 1218, 1245, 1267, 1273, 1275, 1292, 1332, 1385, 1437, 1462, 1484, 1501, 1505, 1521, 1636, 1689, 1800, 2987, 3004, 3017, 3063, 3148, 3150, 3170, 3237, 3255
Zero-point energy: 4.547 eV
Entropy at 298.15 K (vibrations below 60 cm^-1 counted as 60): 506.6 J/(mol K)
Rotational constants (GHz): 0.990, 0.389, 0.295

23
C=C/C=C(/COC)C(=O)OC(F)(F)F
H -3.385 -2.196 1.046
C -0.170 2.867 -1.964
O 1.429 -1.358 1.546
H -2.794 -3.083 -0.377
H -1.383 0.749 -1.118
C -1.029 -1.324 0.393
C -0.383 0.812 -0.704
C 3.369 0.450 1.218
F 4.020 -0.648 0.873
C 0.373 1.980 -1.118
H 1.372 2.134 -0.747
H -1.172 2.732 -2.350
H -0.592 -2.280 0.079
H -1.195 -1.397 1.474
H -4.080 -1.869 -0.556
O -2.239 -1.089 -0.278
H 0.377 3.741 -2.286
F 4.082 1.497 0.836
F 3.249 0.482 2.534
C -3.169 -2.119 -0.023
C 1.214 -0.427 0.825
O 2.160 0.557 0.585
C -0.053 -0.211 0.111

### C=C/C=C(\COC)C(=O)[SiH3], C7H12O2Si

Vibrational wavenumbers, cm⁻¹: 39, 45, 66, 84, 117, 124, 170, 200, 213, 285, 310, 370, 381, 418, 434, 454, 576, 646, 670, 731, 780, 891, 922, 924, 947, 951, 957, 963, 991, 1022, 1055, 1142, 1177, 1185, 1224, 1263, 1325, 1328, 1364, 1411, 1460, 1479, 1498, 1506, 1516, 1633, 1641, 1685, 2247, 2251, 2296, 3004, 3045, 3064, 3106, 3130, 3144, 3148, 3195, 3247
Zero-point energy: 4.677 eV
Entropy at 298.15 K (vibrations below 60 cm^-1 counted as 60): 469.6 J/(mol K)
Rotational constants (GHz): 1.174, 0.872, 0.557

22
C=C/C=C(\COC)C(=O)[SiH3]
C 2.450 0.193 -1.276
O 2.105 -0.915 -0.470
C 0.806 -1.397 -0.760
H -0.863 0.460 3.537
H 0.524 -0.583 4.173
H -1.303 0.603 1.173
H 3.475 0.455 -1.033
H 2.377 -0.058 -2.338
O -0.895 -0.041 -2.590
C -1.114 0.185 -1.406
H 0.706 -2.331 -0.209
H 1.087 -1.240 1.882
H -3.209 1.689 -2.293
C -0.504 -0.095 0.940
H -3.511 0.814 -0.056
Si -2.552 1.404 -1.011
H -2.010 2.644 -0.419
H 0.704 -1.604 -1.827
C 0.253 -0.580 2.076
H 1.804 1.051 -1.075
C -0.044 -0.217 3.331
C -0.285 -0.436 -0.348

### C=C/C=C(\Cc1ccccc1)C(=O)C#N, C13H11NO

Vibrational wavenumbers, cm⁻¹: 14, 39, 50, 80, 113, 138, 181, 188, 206, 267, 285, 366, 392, 409, 422, 431, 469, 529, 597, 628, 635, 680, 709, 739, 753, 778, 840, 857, 915, 931, 940, 960, 987, 992, 1006, 1013, 1020, 1022, 1051, 1104, 1170, 1176, 1202, 1212, 1224, 1289, 1318, 1332, 1338, 1366, 1400, 1463, 1486, 1491, 1533, 1631, 1634, 1653, 1678, 1710, 2268, 3071, 3122, 3152, 3154, 3169, 3183, 3188, 3191, 3199, 3209, 3251
Zero-point energy: 5.529 eV
Entropy at 298.15 K (vibrations below 60 cm^-1 counted as 60): 492.9 J/(mol K)
Rotational constants (GHz): 0.794, 0.434, 0.324

26
C=C/C=C(\Cc1ccccc1)C(=O)C#N
N 0.681 -1.021 4.358
C -3.235 0.781 -1.041
H -0.918 3.108 -1.864
H -3.370 2.835 -1.651
H -0.644 -2.220 -0.545
C -0.488 1.091 -1.278
O -1.392 -1.943 1.846
C 0.564 -1.105 0.795
C -1.007 -0.142 -0.881
H 0.692 -1.379 -1.319
C -1.333 2.158 -1.556
H 4.693 0.541 -0.404
H -2.794 -1.234 -0.439
H 0.583 1.221 -1.366
C 2.776 -0.245 0.019
H 2.133 -0.514 2.053
C -0.285 -1.458 1.941
C 1.809 -0.629 1.024
H 4.255 0.390 1.386
C 0.266 -1.208 3.294
H -4.304 0.655 -0.943
C -2.387 -0.286 -0.763
C 3.975 0.255 0.350
C -0.076 -1.290 -0.554
C -2.711 2.005 -1.437
H 2.519 -0.366 -1.025

### C=C/C=C(\Cc1ccccc1)C(=O)CO, C13H14O2

Vibrational wavenumbers, cm⁻¹: 14, 37, 52, 80, 111, 127, 142, 191, 197, 239, 311, 361, 380, 400, 409, 418, 462, 466, 525, 551, 628, 658, 678, 688, 710, 762, 821, 834, 857, 909, 920, 932, 946, 987, 991, 1005, 1010, 1018, 1021, 1031, 1051, 1103, 1130, 1172, 1179, 1201, 1211, 1225, 1270, 1277, 1315, 1321, 1332, 1337, 1365, 1393, 1457, 1468, 1485, 1491, 1504, 1533, 1632, 1635, 1652, 1685, 1717, 3017, 3051, 3073, 3122, 3150, 3162, 3169, 3182, 3187, 3190, 3198, 3208, 3248, 3706
Zero-point energy: 6.489 eV
Entropy at 298.15 K (vibrations below 60 cm^-1 counted as 60): 502.5 J/(mol K)
Rotational constants (GHz): 0.676, 0.448, 0.306

29
C=C/C=C(\Cc1ccccc1)C(=O)CO
H 1.470 2.216 1.702
H -0.703 -2.055 0.369
H -0.869 3.031 2.651
H 1.165 1.444 3.261
H 3.910 -1.528 1.541
H 2.070 -0.024 1.877
C -0.963 -1.000 0.433
H 3.663 -3.125 0.645
C -2.409 0.908 -2.530
C 1.379 -0.661 1.336
H 0.626 -1.339 -1.746
C 3.245 -2.202 1.018
C -0.392 -0.190 -3.240
H 1.312 -2.588 0.310
H -1.899 -0.922 0.985
C 1.953 -1.896 0.840
C -1.484 0.622 -3.527
C 0.690 1.971 2.428
H -2.956 0.616 -0.472
H 0.333 -0.416 -4.010
C -2.245 0.382 -1.252
C -0.230 -0.712 -1.963
C 0.102 -0.250 1.187
C -1.158 -0.437 -0.957
O -1.485 1.404 1.726
O 0.064 3.133 2.886
H -3.258 1.542 -2.744
C -0.319 1.046 1.767
H -1.611 1.030 -4.520

### C=C/C=C(/Cc1ccccc1)C(=O)F, C12H11FO

Vibrational wavenumbers, cm⁻¹: 24, 37, 49, 64, 118, 171, 199, 207, 267, 341, 363, 368, 389, 411, 483, 570, 606, 629, 655, 657, 713, 764, 770, 808, 845, 862, 916, 933, 950, 976, 982, 989, 1007, 1020, 1040, 1050, 1088, 1101, 1162, 1173, 1199, 1215, 1237, 1242, 1318, 1333, 1335, 1364, 1394, 1459, 1483, 1489, 1535, 1633, 1634, 1656, 1681, 1851, 3044, 3082, 3145, 3154, 3172, 3172, 3187, 3197, 3208, 3227, 3248
Zero-point energy: 5.372 eV
Entropy at 298.15 K (vibrations below 60 cm^-1 counted as 60): 476.0 J/(mol K)
Rotational constants (GHz): 1.061, 0.418, 0.335

25
C=C/C=C(/Cc1ccccc1)C(=O)F
H 0.564 1.572 3.561
F -3.230 -0.211 -2.163
C 1.122 -0.473 3.218
C -0.505 0.725 1.906
H -2.147 -1.330 -0.173
H -2.501 0.334 0.194
H 0.448 0.888 -3.597
H -0.162 -2.443 0.777
C 0.248 0.383 -1.479
C -0.002 -1.563 1.387
C 0.913 -1.601 2.433
H 1.831 -0.502 4.033
C -0.721 -0.400 1.112
H 1.460 -2.512 2.636
O -1.745 0.413 -3.651
C -1.965 0.129 -2.520
H -1.057 1.634 1.700
C 2.288 1.069 -2.587
H 0.846 0.316 -0.576
C -1.060 0.072 -1.355
C 0.977 0.799 -2.662
H 2.824 0.981 -1.651
C 0.410 0.691 2.953
C -1.684 -0.351 -0.039
H 2.848 1.380 -3.456

### C=C/C=C(\Cc1ccccc1)C(=O)F, C12H11FO

Vibrational wavenumbers, cm⁻¹: 17, 41, 58, 78, 136, 150, 197, 206, 255, 348, 390, 404, 409, 430, 470, 542, 598, 628, 658, 680, 709, 753, 761, 814, 842, 857, 925, 931, 941, 956, 987, 992, 1005, 1017, 1022, 1044, 1050, 1104, 1172, 1177, 1201, 1212, 1226, 1285, 1318, 1332, 1338, 1365, 1389, 1462, 1486, 1492, 1533, 1634, 1638, 1653, 1688, 1844, 3072, 3121, 3151, 3168, 3181, 3182, 3190, 3190, 3198, 3208, 3249
Zero-point energy: 5.379 eV
Entropy at 298.15 K (vibrations below 60 cm^-1 counted as 60): 473.0 J/(mol K)
Rotational constants (GHz): 0.920, 0.490, 0.358

25
C=C/C=C(\Cc1ccccc1)C(=O)F
C 0.293 2.062 1.961
F 2.036 -1.523 -2.468
C 0.481 3.290 1.335
C 0.189 3.424 -0.017
H -1.414 0.261 -1.847
H 0.656 -4.504 0.841
H 0.856 4.134 1.896
H -1.799 -0.573 -0.350
C -0.187 0.978 1.237
H -1.333 -2.175 0.903
H -0.323 0.023 1.729
H -0.789 -4.292 1.973
C 0.315 -2.229 -0.531
H 1.157 -2.839 -0.836
C -0.482 -2.748 0.562
O 0.869 0.258 -3.009
H -0.505 2.438 -1.796
H 0.521 1.948 3.012
C -0.999 -0.084 -0.901
C -0.191 -3.912 1.159
C -0.489 1.106 -0.119
C 0.099 -1.073 -1.190
H 0.337 4.374 -0.512
C 0.993 -0.682 -2.294
C -0.292 2.337 -0.740